Geometry and vibrations (calculated, gas phase, Å, at the energy minimum):

CN(/C=C\N)CCO, C5H12N2O

Harmonic vibrations (cm^-1): 51, 109, 130, 193, 220, 256, 302, 366, 399, 420, 525, 556, 565, 668, 700, 724, 812, 892, 908, 973, 1039, 1081, 1087, 1103, 1154, 1173, 1194, 1243, 1286, 1307, 1337, 1379, 1400, 1430, 1445, 1464, 1502, 1506, 1514, 1526, 1663, 1730, 2968, 2980, 3013, 3089, 3105, 3118, 3134, 3162, 3210, 3541, 3665, 3726
Zero-point energy: 4.838 eV
Entropy at 298.15 K (vibrations below 60 cm^-1 counted as 60): 391.1 J/(mol K)
Rotational constants (GHz): 2.446, 1.737, 1.180

20
CN(/C=C\N)CCO C5H12N2O
C 0.161 1.795 -0.985
N 0.114 0.444 -0.454
C 0.225 -0.541 -1.472
C 0.513 -1.824 -1.214
N 0.664 -2.377 0.054
C -1.013 0.244 0.461
C -0.635 0.738 1.848
O 0.613 0.191 2.236
H 0.154 2.515 -0.169
H 1.079 1.933 -1.552
H -0.694 2.009 -1.641
H 0.064 -0.226 -2.496
H 0.554 -2.525 -2.035
H 0.851 -1.718 0.796
H 1.278 -3.172 0.091
H -1.917 0.754 0.102
H -1.225 -0.822 0.508
H -1.374 0.414 2.578
H -0.594 1.832 1.875
H 1.182 0.336 1.469

CO[C@H](O[C@H]1O[C@@](C=O)(/C(Br)=N/O)N(C=O)[C@H]1F)n1nccn1, C10H11BrFN5O6

Harmonic vibrations (cm^-1): 12, 16, 24, 29, 39, 44, 63, 68, 78, 99, 122, 155, 164, 182, 196, 206, 212, 241, 256, 277, 284, 318, 330, 348, 358, 392, 425, 456, 492, 503, 554, 574, 598, 601, 658, 673, 703, 777, 803, 842, 844, 855, 876, 900, 915, 948, 974, 990, 1018, 1028, 1037, 1046, 1087, 1093, 1120, 1144, 1151, 1160, 1187, 1195, 1208, 1232, 1252, 1278, 1286, 1297, 1304, 1368, 1382, 1387, 1389, 1392, 1403, 1414, 1427, 1441, 1451, 1460, 1488, 1502, 1508, 1516, 1677, 1755, 1777, 3026, 3031, 3061, 3076, 3098, 3106, 3122, 3169, 3271, 3287, 3818
Zero-point energy: 6.472 eV
Entropy at 298.15 K (vibrations below 60 cm^-1 counted as 60): 668.9 J/(mol K)
Rotational constants (GHz): 0.354, 0.135, 0.121

34
CO[C@H](O[C@H]1O[C@@](C=O)(/C(Br)=N/O)N(C=O)[C@H]1F)n1nccn1 C10H11BrFN5O6
C -2.834 2.294 0.795
O -1.438 2.028 0.813
C -0.977 1.539 -0.389
O 0.360 1.177 -0.238
C 0.560 0.183 0.694
O 0.041 -1.054 0.196
C 0.783 -2.114 0.743
C 0.083 -2.650 2.025
O -0.299 -1.858 2.844
C 0.941 -3.178 -0.317
Br 2.104 -2.827 -1.744
N 0.222 -4.219 -0.214
O 0.367 -5.107 -1.255
N 2.041 -1.485 1.133
C 2.946 -2.163 1.893
O 2.785 -3.319 2.213
C 2.053 -0.088 0.871
F 2.752 0.207 -0.269
N -1.019 2.535 -1.437
N -1.619 2.278 -2.593
C -1.442 3.401 -3.284
C -0.727 4.306 -2.488
N -0.469 3.733 -1.315
H -3.395 1.401 0.513
H -3.065 3.103 0.101
H -3.101 2.591 1.803
H -1.581 0.705 -0.756
H 0.090 0.414 1.648
H -0.033 -3.732 2.127
H -0.216 -5.828 -1.000
H 3.819 -1.563 2.177
H 2.500 0.477 1.685
H -1.828 3.503 -4.282
H -0.400 5.308 -2.696

C=C[C@H](CCO)N/C=C\c1ccc(OC)cc1, C14H19NO2

Harmonic vibrations (cm^-1): 20, 29, 46, 69, 86, 94, 121, 134, 167, 189, 222, 251, 269, 297, 314, 321, 345, 402, 422, 436, 483, 496, 526, 549, 568, 611, 639, 650, 688, 723, 754, 782, 788, 832, 840, 860, 877, 892, 946, 952, 964, 976, 986, 1010, 1019, 1029, 1042, 1081, 1096, 1112, 1128, 1147, 1180, 1183, 1197, 1213, 1219, 1222, 1246, 1286, 1302, 1306, 1328, 1336, 1346, 1360, 1386, 1394, 1431, 1441, 1457, 1462, 1476, 1480, 1497, 1506, 1518, 1519, 1555, 1618, 1661, 1689, 1701, 2985, 3011, 3021, 3032, 3081, 3090, 3092, 3141, 3152, 3159, 3172, 3177, 3181, 3192, 3205, 3219, 3239, 3502, 3710
Zero-point energy: 8.378 eV
Entropy at 298.15 K (vibrations below 60 cm^-1 counted as 60): 555.4 J/(mol K)
Rotational constants (GHz): 0.732, 0.225, 0.202

36
C=C[C@H](CCO)N/C=C\c1ccc(OC)cc1 C14H19NO2
C -2.594 -1.742 0.071
C -1.856 -2.777 0.467
C -0.350 -2.835 0.452
C 0.187 -3.029 1.871
C 1.679 -3.315 1.930
O 2.475 -2.201 1.575
N 0.285 -1.672 -0.165
C 0.162 -1.548 -1.551
C 0.090 -0.405 -2.252
C 0.056 0.952 -1.692
C -0.759 1.927 -2.289
C -0.839 3.210 -1.784
C -0.092 3.568 -0.659
O -0.242 4.851 -0.233
C 0.522 5.242 0.891
C 0.741 2.630 -0.061
C 0.810 1.337 -0.584
H -2.152 -0.846 -0.345
H -3.671 -1.773 0.141
H -2.347 -3.660 0.863
H -0.045 -3.704 -0.141
H -0.038 -2.138 2.463
H -0.351 -3.862 2.330
H 1.961 -3.583 2.947
H 1.909 -4.174 1.288
H 2.100 -1.867 0.750
H 0.044 -0.815 0.321
H 0.149 -2.496 -2.074
H -0.001 -0.497 -3.325
H -1.344 1.662 -3.160
H -1.473 3.955 -2.243
H 0.271 6.281 1.077
H 0.268 4.644 1.768
H 1.591 5.155 0.691
H 1.349 2.884 0.793
H 1.503 0.640 -0.132

C[C@H]1CCCc2ncncc21, C9H12N2

Harmonic vibrations (cm^-1): 60, 120, 196, 235, 287, 300, 361, 411, 422, 451, 489, 546, 592, 619, 730, 770, 847, 860, 875, 924, 944, 983, 996, 1008, 1039, 1073, 1124, 1128, 1154, 1187, 1207, 1217, 1234, 1273, 1279, 1310, 1330, 1370, 1380, 1383, 1389, 1416, 1438, 1474, 1486, 1496, 1504, 1505, 1512, 1597, 1624, 3001, 3016, 3029, 3035, 3038, 3079, 3091, 3102, 3112, 3123, 3172, 3188
Zero-point energy: 5.402 eV
Entropy at 298.15 K (vibrations below 60 cm^-1 counted as 60): 390.6 J/(mol K)
Rotational constants (GHz): 1.802, 1.083, 0.710

23
C[C@H]1CCCc2ncncc21 C9H12N2
C -0.320 0.899 2.259
C 0.343 0.757 0.891
C 1.498 -0.238 0.963
C 2.043 -0.562 -0.419
C 0.978 -1.282 -1.232
C -0.346 -0.574 -1.180
N -1.231 -0.900 -2.132
C -2.403 -0.276 -2.102
N -2.795 0.651 -1.228
C -1.903 0.957 -0.286
C -0.643 0.370 -0.193
H -1.070 1.687 2.278
H -0.802 -0.035 2.547
H 0.431 1.141 3.011
H 0.763 1.730 0.615
H 1.144 -1.161 1.435
H 2.277 0.169 1.609
H 2.328 0.366 -0.924
H 2.940 -1.177 -0.350
H 1.260 -1.396 -2.277
H 0.832 -2.292 -0.838
H -3.113 -0.544 -2.873
H -2.212 1.711 0.427

O=C(O)[C@H]1C[C@@H](CO)CO1, C6H10O4

Harmonic vibrations (cm^-1): 29, 63, 108, 123, 215, 222, 267, 313, 409, 426, 464, 586, 620, 684, 742, 756, 854, 882, 934, 942, 966, 1028, 1054, 1095, 1107, 1123, 1156, 1193, 1212, 1239, 1270, 1283, 1327, 1336, 1355, 1363, 1395, 1408, 1418, 1432, 1501, 1514, 1531, 1848, 3014, 3027, 3032, 3052, 3070, 3092, 3138, 3141, 3649, 3847
Zero-point energy: 4.517 eV
Entropy at 298.15 K (vibrations below 60 cm^-1 counted as 60): 411.9 J/(mol K)
Rotational constants (GHz): 3.291, 0.697, 0.630

20
O=C(O)[C@H]1C[C@@H](CO)CO1 C6H10O4
O -2.662 -1.484 -1.862
C -1.466 -1.499 -1.772
O -0.733 -2.601 -1.958
C -0.663 -0.257 -1.416
C -1.016 0.281 -0.028
C 0.328 0.810 0.467
C 0.417 0.934 1.973
O 1.715 1.305 2.408
C 1.280 -0.221 -0.114
O 0.736 -0.554 -1.400
H 0.192 -2.325 -1.851
H -0.852 0.488 -2.190
H -1.358 -0.532 0.616
H -1.800 1.031 -0.071
H 0.529 1.781 0.004
H -0.337 1.634 2.342
H 0.219 -0.037 2.429
H 1.867 2.220 2.164
H 1.308 -1.111 0.523
H 2.294 0.138 -0.263

Cc1ccc(C[C@H](N)C#N)cc1, C10H12N2

Harmonic vibrations (cm^-1): 27, 43, 69, 85, 148, 183, 236, 287, 301, 341, 373, 412, 417, 463, 512, 573, 651, 661, 713, 752, 809, 828, 856, 870, 887, 937, 968, 988, 1001, 1027, 1042, 1065, 1130, 1134, 1174, 1206, 1232, 1243, 1247, 1324, 1337, 1355, 1379, 1401, 1418, 1446, 1483, 1497, 1502, 1557, 1622, 1661, 1666, 2277, 3039, 3058, 3074, 3106, 3115, 3129, 3168, 3172, 3185, 3190, 3500, 3590
Zero-point energy: 5.464 eV
Entropy at 298.15 K (vibrations below 60 cm^-1 counted as 60): 451.1 J/(mol K)
Rotational constants (GHz): 1.825, 0.571, 0.500

24
Cc1ccc(C[C@H](N)C#N)cc1 C10H12N2
C -1.757 -1.717 -2.858
C -1.004 -0.881 -1.861
C 0.377 -1.003 -1.720
C 1.078 -0.205 -0.824
C 0.416 0.739 -0.039
C 1.173 1.575 0.957
C 1.189 0.963 2.366
N 1.792 -0.359 2.337
C -0.176 0.973 2.943
N -1.239 0.961 3.399
C -0.966 0.862 -0.177
C -1.664 0.061 -1.073
H -2.783 -1.880 -2.536
H -1.282 -2.687 -2.994
H -1.788 -1.223 -3.830
H 0.911 -1.729 -2.321
H 2.151 -0.314 -0.730
H 2.213 1.673 0.647
H 0.740 2.573 1.018
H 1.802 1.598 3.005
H 1.236 -0.979 1.759
H 1.820 -0.757 3.266
H -1.503 1.583 0.426
H -2.737 0.172 -1.161